Calculated geometry (gas phase, Å, at the energy minimum):

C#CC(=N)CC=C, C6H7N:

Rotational constants (GHz): 3.669, 2.102, 1.443

14
C#CC(=N)CC=C C6H7N
C -0.906 -0.996 -0.563
H -1.352 -0.704 1.513
C 1.025 1.311 0.177
H -0.504 -2.129 -2.293
C -0.193 -1.848 -1.297
C -0.190 0.915 0.847
H -1.814 -0.565 -0.968
H 2.942 1.922 -0.871
H 0.720 -2.286 -0.917
N -0.974 1.741 1.428
C -0.526 -0.554 0.820
C 2.047 1.631 -0.379
H -0.611 2.689 1.341
H 0.337 -1.127 1.161

N#CCC(=N)OCOc1ccccc1, C10H10N2O2:

Rotational constants (GHz): 1.887, 0.286, 0.263

24
N#CCC(=N)OCOc1ccccc1 C10H10N2O2
H -0.792 -0.498 1.551
H -0.541 3.724 -0.021
C -0.550 2.086 1.346
C -0.805 -2.454 -1.777
C 0.797 -1.295 -0.388
C 0.112 3.309 0.746
C 0.400 4.323 1.752
N 0.609 5.100 2.582
H -2.390 0.220 1.197
N -0.874 1.861 2.547
C -1.411 -0.018 0.794
O -1.597 -0.808 -0.321
H 1.037 -0.538 0.342
C 0.218 -3.210 -2.327
H 1.035 3.006 0.252
C -0.513 -1.501 -0.806
H -0.013 -3.951 -3.078
H -1.833 -2.589 -2.080
H -0.630 2.643 3.147
O -0.773 1.195 0.368
C 1.814 -2.066 -0.947
C 1.535 -3.022 -1.913
H 2.832 -1.905 -0.622
H 2.332 -3.612 -2.342

COC(=O)NC(=O)[C@@H](C)COc1cnc(Cl)nn1, C9H11ClN4O4:

Rotational constants (GHz): 1.369, 0.112, 0.107

29
COC(=O)NC(=O)[C@@H](C)COc1cnc(Cl)nn1 C9H11ClN4O4
H -1.716 1.053 0.785
H 5.097 -1.966 0.486
O 2.500 -1.700 0.325
H 2.372 0.085 2.927
H 0.080 -2.254 1.013
H 5.636 -2.379 2.138
H -1.182 -1.805 -0.131
C 4.789 -2.320 1.466
N -3.629 3.205 -1.796
N -2.710 2.433 -1.187
H -0.433 1.891 -0.080
C -0.640 -1.482 0.754
H -1.349 -1.363 1.573
C -4.139 2.769 -2.924
H -2.674 -0.064 -3.428
C 2.766 -1.172 1.373
Cl -5.309 3.781 -3.668
N -3.853 1.622 -3.567
O 3.891 -1.382 2.072
C -2.958 0.875 -2.972
H 4.308 -3.289 1.366
N 1.989 -0.266 2.063
C 0.772 0.316 1.713
O 0.311 1.157 2.454
C 0.064 -0.153 0.467
C -2.379 1.295 -1.755
H 0.792 -0.305 -0.327
O -1.475 0.490 -1.197
C -0.919 0.926 0.056

CCCN(C)c1ccnc(CO)c1, C10H16N2O:

Rotational constants (GHz): 1.822, 0.380, 0.333

29
CCCN(C)c1ccnc(CO)c1 C10H16N2O
H -0.278 -3.999 -1.656
H 1.879 -1.119 1.333
H -1.190 1.599 -0.648
H 0.529 -1.496 2.415
H 1.333 1.934 -0.585
H 2.555 4.042 0.015
C 1.568 2.161 0.456
H 0.842 4.199 0.386
C 1.753 3.659 0.643
H -1.717 -4.149 -0.649
H -2.431 0.582 -2.475
H -0.476 2.159 1.149
H 0.695 1.819 2.393
C -1.177 0.526 -0.753
H 0.029 -2.387 0.486
C 1.094 -0.683 1.959
H 2.494 1.634 0.693
H 1.998 3.896 1.679
C -1.237 -2.146 -1.210
C -0.460 -0.301 0.138
C -1.297 -3.627 -1.514
H -2.384 -3.029 -2.950
N -1.923 -1.365 -2.040
C 0.453 1.625 1.347
N 0.222 0.199 1.214
C -0.500 -1.676 -0.131
H 1.565 -0.114 2.755
O -2.066 -3.895 -2.655
C -1.876 -0.048 -1.793